Calculated effects of one substituent (isolated molecules, 298.15 K, machine-learned potential, ±2 kJ/mol)

Bond dissociation enthalpy

substituent	molecule	product	bond dissociation enthalpy (kJ/mol)
amino	NCC(=O)CO	N[CH]C(=O)CO + [H]	318.0
dimethylamino	CN(C)CC(=O)CO	CN(C)[CH]C(=O)CO + [H]	324.0
vinyl	C=CCC(=O)CO	C=C[CH]C(=O)CO + [H]	335.2
acetamido	CC(=O)NCC(=O)CO	CC(=O)N[CH]C(=O)CO + [H]	337.5
hydroxy	O=C(CO)CO	O=C([CH]O)CO + [H]	338.1
mercapto	O=C(CO)CS	O=C([CH]S)CO + [H]	338.6
4-chlorophenyl	O=C(CO)Cc1ccc(Cl)cc1	O=C([CH]c1ccc(Cl)cc1)CO + [H]	344.8
4-fluorophenyl	O=C(CO)Cc1ccc(F)cc1	O=C([CH]c1ccc(F)cc1)CO + [H]	345.9
phenyl	O=C(CO)Cc1ccccc1	O=C([CH]c1ccccc1)CO + [H]	347.0
4-cyanophenyl	N#Cc1ccc(CC(=O)CO)cc1	N#Cc1ccc([CH]C(=O)CO)cc1 + [H]	348.3
4-(trifluoromethyl)phenyl	O=C(CO)Cc1ccc(C(F)(F)F)cc1	O=C([CH]c1ccc(C(F)(F)F)cc1)CO + [H]	350.1
methylthio	CSCC(=O)CO	CS[CH]C(=O)CO + [H]	350.3
methoxy	COCC(=O)CO	CO[CH]C(=O)CO + [H]	351.1
ethynyl	C#CCC(=O)CO	C#C[CH]C(=O)CO + [H]	351.2
cyclopropyl	O=C(CO)CC1CC1	O=C([CH]C1CC1)CO + [H]	366.2
dimethylphosphino	CP(C)CC(=O)CO	CP(C)[CH]C(=O)CO + [H]	370.3
cyano	N#CCC(=O)CO	N#C[CH]C(=O)CO + [H]	373.9
chloro	O=C(CO)CCl	O=C([CH]Cl)CO + [H]	373.9
trifluoromethoxy	O=C(CO)COC(F)(F)F	O=C([CH]OC(F)(F)F)CO + [H]	376.3
acetoxy	CC(=O)OCC(=O)CO	CC(=O)O[CH]C(=O)CO + [H]	377.1
bromo	O=C(CO)CBr	O=C([CH]Br)CO + [H]	378.5
oxiranyl	O=C(CO)CC1CO1	O=C([CH]C1CO1)CO + [H]	379.6
methyl	CCC(=O)CO	C[CH]C(=O)CO + [H]	381.2
carbamoyl	NC(=O)CC(=O)CO	NC(=O)[CH]C(=O)CO + [H]	382.6
acetyl	CC(=O)CC(=O)CO	CC(=O)[CH]C(=O)CO + [H]	383.3
ethyl	CCCC(=O)CO	CC[CH]C(=O)CO + [H]	384.2
benzyl	O=C(CO)CCc1ccccc1	O=C([CH]Cc1ccccc1)CO + [H]	385.0
isopropyl	CC(C)CC(=O)CO	CC(C)[CH]C(=O)CO + [H]	385.1
carboxy	O=C(O)CC(=O)CO	O=C(O)[CH]C(=O)CO + [H]	385.1
tert-butyl	CC(C)(C)CC(=O)CO	CC(C)(C)[CH]C(=O)CO + [H]	386.8
dihydroxyboryl	O=C(CO)CB(O)O	O=C([CH]B(O)O)CO + [H]	386.8
propargyl	C#CCCC(=O)CO	C#CC[CH]C(=O)CO + [H]	388.9
aminomethyl	NCCC(=O)CO	NC[CH]C(=O)CO + [H]	391.2
carboxymethyl	O=C(O)CCC(=O)CO	O=C(O)C[CH]C(=O)CO + [H]	392.0
silyl	O=C(CO)C[SiH3]	O=C([CH][SiH3])CO + [H]	396.2
hydroxymethyl	O=C(CO)CCO	O=C([CH]CO)CO + [H]	396.4
nitro	O=C(CO)C[N+](=O)[O-]	O=C([CH][N+](=O)[O-])CO + [H]	399.1
methylsulfinyl	CS(=O)CC(=O)CO	CS(=O)[CH]C(=O)CO + [H]	402.5
H	CC(=O)CO	[CH2]C(=O)CO + [H]	403.4
methylsulfonyl	CS(=O)(=O)CC(=O)CO	CS(=O)(=O)[CH]C(=O)CO + [H]	418.9

substituent	molecule	product	bond dissociation enthalpy (kJ/mol)
vinyl	C=CCOC(=O)c1cccc(O)c1	[CH2]C=C + [O]C(=O)c1cccc(O)c1	310.3
ethynyl	C#CCOC(=O)c1cccc(O)c1	C#C[CH2] + [O]C(=O)c1cccc(O)c1	313.3
cyano	N#CCOC(=O)c1cccc(O)c1	[CH2]C#N + [O]C(=O)c1cccc(O)c1	321.1
phenyl	O=C(OCc1ccccc1)c1cccc(O)c1	[O]C(=O)c1cccc(O)c1 + [CH2]c1ccccc1	321.1
formyl	O=CCOC(=O)c1cccc(O)c1	[CH2]C=O + [O]C(=O)c1cccc(O)c1	334.4
methylthio	CSCOC(=O)c1cccc(O)c1	[CH2]SC + [O]C(=O)c1cccc(O)c1	339.7
acetyl	CC(=O)COC(=O)c1cccc(O)c1	[CH2]C(C)=O + [O]C(=O)c1cccc(O)c1	343.1
carboxy	O=C(O)COC(=O)c1cccc(O)c1	[CH2]C(=O)O + [O]C(=O)c1cccc(O)c1	346.4
methoxycarbonyl	COC(=O)COC(=O)c1cccc(O)c1	[CH2]C(=O)OC + [O]C(=O)c1cccc(O)c1	347.8
mercapto	O=C(OCS)c1cccc(O)c1	[O]C(=O)c1cccc(O)c1 + [CH2]S	349.0
carbamoyl	NC(=O)COC(=O)c1cccc(O)c1	[CH2]C(N)=O + [O]C(=O)c1cccc(O)c1	354.8
bromo	O=C(OCBr)c1cccc(O)c1	[O]C(=O)c1cccc(O)c1 + [CH2]Br	356.2
dimethylamino	CN(C)COC(=O)c1cccc(O)c1	[CH2]N(C)C + [O]C(=O)c1cccc(O)c1	358.7
chloro	O=C(OCCl)c1cccc(O)c1	[O]C(=O)c1cccc(O)c1 + [CH2]Cl	361.1
acetamido	CC(=O)NCOC(=O)c1cccc(O)c1	[CH2]NC(C)=O + [O]C(=O)c1cccc(O)c1	364.0
cyclopropyl	O=C(OCC1CC1)c1cccc(O)c1	[O]C(=O)c1cccc(O)c1 + [CH2]C1CC1	365.2
nitro	O=C(OC[N+](=O)[O-])c1cccc(O)c1	[O]C(=O)c1cccc(O)c1 + [CH2][N+](=O)[O-]	366.0
amino	NCOC(=O)c1cccc(O)c1	[CH2]N + [O]C(=O)c1cccc(O)c1	366.2
H	COC(=O)c1cccc(O)c1	[CH3] + [O]C(=O)c1cccc(O)c1	367.5
methylsulfonyl	CS(=O)(=O)COC(=O)c1cccc(O)c1	[CH2]S(C)(=O)=O + [O]C(=O)c1cccc(O)c1	368.0
trifluoromethyl	O=C(OCC(F)(F)F)c1cccc(O)c1	[O]C(=O)c1cccc(O)c1 + [CH2]C(F)(F)F	368.6
methyl	CCOC(=O)c1cccc(O)c1	[CH2]C + [O]C(=O)c1cccc(O)c1	375.9
methoxy	COCOC(=O)c1cccc(O)c1	[CH2]OC + [O]C(=O)c1cccc(O)c1	376.2
ethyl	CCCOC(=O)c1cccc(O)c1	[CH2]CC + [O]C(=O)c1cccc(O)c1	377.4
acetoxy	CC(=O)OCOC(=O)c1cccc(O)c1	[CH2]OC(C)=O + [O]C(=O)c1cccc(O)c1	378.0
isopropyl	CC(C)COC(=O)c1cccc(O)c1	[CH2]C(C)C + [O]C(=O)c1cccc(O)c1	378.7
aminomethyl	NCCOC(=O)c1cccc(O)c1	[CH2]CN + [O]C(=O)c1cccc(O)c1	379.2
hydroxymethyl	O=C(OCCO)c1cccc(O)c1	[O]C(=O)c1cccc(O)c1 + [CH2]CO	379.4
benzyl	O=C(OCCc1ccccc1)c1cccc(O)c1	[O]C(=O)c1cccc(O)c1 + [CH2]Cc1ccccc1	380.0
tert-butyl	CC(C)(C)COC(=O)c1cccc(O)c1	[CH2]C(C)(C)C + [O]C(=O)c1cccc(O)c1	381.7
hydroxy	O=C(OCO)c1cccc(O)c1	[O]C(=O)c1cccc(O)c1 + [CH2]O	390.2
fluoro	O=C(OCF)c1cccc(O)c1	[O]C(=O)c1cccc(O)c1 + [CH2]F	393.0

Oxime formation with NO

substituent	molecule	product	reaction enthalpy (kJ/mol)
nitro	COCC(=O)C[N+](=O)[O-]	COCC(C[N+](=O)[O-])=NO + O	-56.6
trifluoromethyl	COCC(=O)CC(F)(F)F	COCC(CC(F)(F)F)=NO + O	-53.9
chloro	COCC(=O)CCl	COCC(CCl)=NO + O	-53.0
bromo	COCC(=O)CBr	COCC(CBr)=NO + O	-51.6
carbamoyl	COCC(=O)CC(N)=O	COCC(CC(N)=O)=NO + O	-50.9
methylsulfonyl	COCC(=O)CS(C)(=O)=O	COCC(CS(C)(=O)=O)=NO + O	-50.8
dimethylamino	COCC(=O)CN(C)C	COCC(CN(C)C)=NO + O	-50.7
cyano	COCC(=O)CC#N	COCC(CC#N)=NO + O	-50.7
cyclopropyl	COCC(=O)CC1CC1	COCC(CC1CC1)=NO + O	-50.6
azidocarbonyl	COCC(=O)CC(=O)N=[N+]=[N-]	COCC(CC(=O)N=[N+]=[N-])=NO + O	-50.4
mercapto	COCC(=O)CS	COCC(CS)=NO + O	-50.1
vinyl	C=CCC(=O)COC	C=CCC(COC)=NO + O	-49.7
dimethylphosphoryl	COCC(=O)CP(C)(C)=O	COCC(CP(C)(C)=O)=NO + O	-49.6
methoxycarbonyl	COCC(=O)CC(=O)OC	COCC(CC(=O)OC)=NO + O	-49.1
fluoro	COCC(=O)CF	COCC(CF)=NO + O	-48.9
benzyl	COCC(=O)CCc1ccccc1	COCC(CCc1ccccc1)=NO + O	-48.4
carboxy	COCC(=O)CC(=O)O	COCC(CC(=O)O)=NO + O	-48.4
H	COCC(C)=O	COCC(C)=NO + O	-48.2
ethynyl	C#CCC(=O)COC	C#CCC(COC)=NO + O	-48.1
phenyl	COCC(=O)Cc1ccccc1	COCC(Cc1ccccc1)=NO + O	-47.8
cyclobutyl	COCC(=O)CC1CCC1	COCC(CC1CCC1)=NO + O	-47.5
tert-butyl	COCC(=O)CC(C)(C)C	COCC(CC(C)(C)C)=NO + O	-47.4
methylthio	COCC(=O)CSC	COCC(CSC)=NO + O	-47.3
methoxy	COCC(=O)COC	COCC(COC)=NO + O	-47.2
isopropyl	COCC(=O)CC(C)C	COCC(CC(C)C)=NO + O	-47.2
ethyl	CCCC(=O)COC	CCCC(COC)=NO + O	-46.6
nitrooxy	COCC(=O)CO[N+](=O)[O-]	COCC(CO[N+](=O)[O-])=NO + O	-45.1
methyl	CCC(=O)COC	CCC(COC)=NO + O	-44.5
amino	COCC(=O)CN	COCC(CN)=NO + O	-44.5
phosphonooxy	COCC(=O)COP(=O)(O)O	COCC(COP(=O)(O)O)=NO + O	-42.5
acetamido	COCC(=O)CNC(C)=O	COCC(CNC(C)=O)=NO + O	-42.2
aminomethyl	COCC(=O)CCN	COCC(CCN)=NO + O	-41.9
acetoxy	COCC(=O)COC(C)=O	COCC(COC(C)=O)=NO + O	-41.8
hydroxymethyl	COCC(=O)CCO	COCC(CCO)=NO + O	-41.3
hydroxy	COCC(=O)CO	COCC(CO)=NO + O	-41.3